# Computed isomers (isolated molecules, 298.15 K)

## C17H19P (±0.012 eV)

{"isomer": "CP(C)/C=C\\c1cccc(Cc2ccccc2)c1", "delta_h_relative_to_the_lowest_isomer_listed_ev": 0.019}
{"isomer": "CP(C)/C=C/c1cccc(Cc2ccccc2)c1", "delta_h_relative_to_the_lowest_isomer_listed_ev": 0.000}

## C6H11ClN4O3SSi (±0.011 eV)

{"isomer": "C[Si](C)(C)/C(=C(\\Cl)S(N)(=O)=O)c1nnno1", "delta_h_relative_to_the_lowest_isomer_listed_ev": 0.000}
{"isomer": "C[Si](C)(C)/C(=C(/Cl)S(N)(=O)=O)c1nnno1", "delta_h_relative_to_the_lowest_isomer_listed_ev": 0.089}

## C5H8O3S (±0.008 eV)

{"isomer": "CO/C=C/C(=O)OCS", "delta_h_relative_to_the_lowest_isomer_listed_ev": 0.000}
{"isomer": "CO/C=C\\C(=O)OCS", "delta_h_relative_to_the_lowest_isomer_listed_ev": 0.225}

## C18H29N4OP (±0.015 eV)

{"isomer": "CN(c1ccc(C(=O)NC2CCC2)nc1)[C@@H]1NCCC[C@@H]1P(C)C", "delta_h_relative_to_the_lowest_isomer_listed_ev": 0.000}
{"isomer": "CN(c1ccc(C(=O)NC2CCC2)nc1)[C@@H]1NCCC[C@H]1P(C)C", "delta_h_relative_to_the_lowest_isomer_listed_ev": 0.093}

## C14H20O2 (±0.03 eV)

{"isomer": "COC(=O)c1cccc(C(C)C)c1C(C)C", "delta_h_relative_to_the_lowest_isomer_listed_ev": 0.403}
{"isomer": "CCCOC(=O)c1cccc(C(C)(C)C)c1", "delta_h_relative_to_the_lowest_isomer_listed_ev": 0.000}
{"isomer": "COc1ccc(CC(=O)CC(C)(C)C)cc1", "delta_h_relative_to_the_lowest_isomer_listed_ev": 0.866}
{"isomer": "COc1ccc([C@H]2CC[C@H](CO)CC2)cc1", "delta_h_relative_to_the_lowest_isomer_listed_ev": 0.925}
{"isomer": "COc1ccc([C@@H]2CC[C@H](CCO)C2)cc1", "delta_h_relative_to_the_lowest_isomer_listed_ev": 1.197}
{"isomer": "CCCC(=O)O[C@@H](C)CCc1ccccc1", "delta_h_relative_to_the_lowest_isomer_listed_ev": 0.027}

## C7H12Si (±0.008 eV)

{"isomer": "C=CC/C=C\\C=C/[SiH3]", "delta_h_relative_to_the_lowest_isomer_listed_ev": 0.136}
{"isomer": "C=CC/C=C/C=C\\[SiH3]", "delta_h_relative_to_the_lowest_isomer_listed_ev": 0.068}
{"isomer": "C=CC/C=C/C=C/[SiH3]", "delta_h_relative_to_the_lowest_isomer_listed_ev": 0.000}
{"isomer": "C=CC/C=C\\C=C\\[SiH3]", "delta_h_relative_to_the_lowest_isomer_listed_ev": 0.062}